Molecules in contact, computed (gas phase, best geometry found, against the relaxed molecules far apart, ±0.1 kcal/mol)

pair: interaction energy (kcal/mol); closest contact
- CCC(Cl)CC with toluene (Cc1ccccc1): -4.1; H···C 2.86 Å